**Proton affinities, computed (gas phase, 298.15 K, ±0.5 kcal/mol)**

CC#CC(=C=O)CCN

ion formed	atom	proton affinity (kcal/mol)
CC#CC(=C=O)CC[NH3+]	N	221.7

CC#CC(=C=O)COc1ccccc1

ion formed	atom	proton affinity (kcal/mol)
CC#CC(=C=O)C[OH+]c1ccccc1	O	195.9